## Conformers (calculated, isolated molecules, atoms numbered as in the SMILES, hydrogens last, ±0.004 eV)

### CC#C/C=N/CC(C)(C)C

conformer: shape | energy above the lowest (eV)
1: C4-N5-C6-C7 -124°; N5-C6-C7-C8 61° | 0.000
2: C4-N5-C6-C7 -123°; N5-C6-C7-C8 -180° | 0.000
3: C4-N5-C6-C7 -123°; N5-C6-C7-C8 -180° | 0.000

### CC#C/C=N\CC(C)=O

1: C4-N5-C6-C7 140°; N5-C6-C7-C8 22° | 0.000
2: C4-N5-C6-C7 178°; N5-C6-C7-C8 10° | 0.012
3: C4-N5-C6-C7 83°; N5-C6-C7-C8 160° | 0.035
4: C4-N5-C6-C7 83°; N5-C6-C7-C8 161° | 0.035